**Electron affinities of radicals (calculated, gas phase, 298.15 K, from a machine-learned potential, ±0.6 kcal/mol)**

radical	anion	electron affinity (kcal/mol)
[O]CNC(=O)c1cccc(Cc2ccccc2)c1	O=C(NC[O-])c1cccc(Cc2ccccc2)c1	58.9
[O]Cc1cccc(C(=O)NCO)c1	O=C(NCO)c1cccc(C[O-])c1	59.0
[O]CNC(=O)c1cccc(C2CC2)c1	O=C(NC[O-])c1cccc(C2CC2)c1	60.4
[O]Cc1cccc(C(=O)NCCl)c1	O=C(NCCl)c1cccc(C[O-])c1	60.5
[O]CNC(=O)c1cccc(CO)c1	O=C(NC[O-])c1cccc(CO)c1	60.6
[O]Cc1cccc(C(=O)NCF)c1	O=C(NCF)c1cccc(C[O-])c1	62.3
[O]c1cccc(C(=O)NCF)c1	O=C(NCF)c1cccc([O-])c1	63.8
O=C(NCCl)c1cccc([S])c1	O=C(NCCl)c1cccc([S-])c1	64.7
O=C(NCF)c1cccc([S])c1	O=C(NCF)c1cccc([S-])c1	66.6
O=C([N]CO)c1cccc(C2CC2)c1	O=C([N-]CO)c1cccc(C2CC2)c1	74.8
O=C([N]CO)c1cccc(Cc2ccccc2)c1	O=C([N-]CO)c1cccc(Cc2ccccc2)c1	75.4
O=C([N]CO)c1cccc(CO)c1	O=C([N-]CO)c1cccc(CO)c1	77.1
O=C([N]CF)c1cccc(O)c1	O=C([N-]CF)c1cccc(O)c1	77.5
O=C([N]CF)c1cccc(-c2ccccc2)c1	O=C([N-]CF)c1cccc(-c2ccccc2)c1	77.6
O=C([N]CF)c1cccc(CO)c1	O=C([N-]CF)c1cccc(CO)c1	78.5
O=C([N]CF)c1cccc(S)c1	O=C([N-]CF)c1cccc(S)c1	79.1
O=C([N]CF)c1cccc(Cl)c1	O=C([N-]CF)c1cccc(Cl)c1	80.7
O=C([N]CF)c1cccc(Br)c1	O=C([N-]CF)c1cccc(Br)c1	81.2
O=C([N]CCl)c1cccc(CO)c1	O=C([N-]CCl)c1cccc(CO)c1	82.3
O=C([N]CCl)c1cccc(S)c1	O=C([N-]CCl)c1cccc(S)c1	83.1
O=C([N]CCl)c1cccc([N+](=O)[O-])c1	O=C([N-]CCl)c1cccc([N+](=O)[O-])c1	89.6